## Enthalpies of isomers (computed, gas phase, 298.15 K)

### C6H13N3O3 (±2 kJ/mol)

| isomer | relative enthalpy (kJ/mol) |
| --- | --- |
| CO[C@@H](N)C(=O)NCNC(C)=O | 23 |
| CN(C)[C@@H](N)C(=O)NCC(=O)O | 22 |
| COC(=O)CNC(=O)[C@@H](N)CN | 24 |
| CC(=O)OCNC(=O)[C@@H](N)CN | 0 |

### C9H7NO3 (±1 kJ/mol)

| isomer | relative enthalpy (kJ/mol) |
| --- | --- |
| N#CCOC(=O)/C=C/c1ccco1 | 0 |
| N#CCOC(=O)/C=C\c1ccco1 | 13 |

### C9H13ClN4O4S2 (±1.3 kJ/mol)

| isomer | relative enthalpy (kJ/mol) |
| --- | --- |
| CS(=O)(=O)[C@@]1(Cl)C[C@@H]([C@H](N)O)c2snnc2[C@@H]1C(N)=O | 7 |
| CS(=O)(=O)[C@@]1(Cl)C[C@@H]([C@H](N)O)c2snnc2[C@H]1C(N)=O | 0 |
| CS(=O)(=O)[C@@]1(Cl)C[C@@H]([C@@H](N)O)c2snnc2[C@H]1C(N)=O | 5 |
| CS(=O)(=O)[C@@]1(Cl)C[C@@H]([C@@H](N)O)c2snnc2[C@@H]1C(N)=O | 7 |

### C7H12ClNO (±0.8 kJ/mol)

| isomer | relative enthalpy (kJ/mol) |
| --- | --- |
| Cl[C@@]12CCN[C@@H]1CCOC2 | 0 |
| Cl[C@@]12CCN[C@H]1CCOC2 | 15 |

### C9H13ClO3S (±3 kJ/mol)

| isomer | relative enthalpy (kJ/mol) |
| --- | --- |
| CC(C)(C)c1ccoc1S(=O)(=O)CCl | 139 |
| CCOC(=O)[C@@]1(Cl)C[C@@H](C)S[C@H]1C=O | 0 |

### C5H10FN3O (±0.8 kJ/mol)

| isomer | relative enthalpy (kJ/mol) |
| --- | --- |
| NN[C@@H]1CC[C@@]1(F)C(N)=O | 11 |
| NN[C@@H]1CC[C@]1(F)C(N)=O | 0 |

### C11H12O2 (±1 kJ/mol)

| isomer | relative enthalpy (kJ/mol) |
| --- | --- |
| COc1ccc(C/C=C/C=O)cc1 | 0 |
| COc1ccc(C/C=C\C=O)cc1 | 12 |

### C10H14N2O2S (±1 kJ/mol)

| isomer | relative enthalpy (kJ/mol) |
| --- | --- |
| C[C@@H](c1ccccc1)[C@@H]1N[C@H]1S(N)(=O)=O | 1 |
| C[C@@H](c1ccccc1)[C@@H]1N[C@@H]1S(N)(=O)=O | 12 |
| C[C@@H](c1ccccc1)[C@H]1N[C@H]1S(N)(=O)=O | 6 |
| C[C@@H](c1ccccc1)[C@H]1N[C@@H]1S(N)(=O)=O | 0 |